Isomers of C10H19NO (calculated, isolated molecules, 298.15 K, from a machine-learned potential, ±0.2 kcal/mol)

isomer: ΔH relative to the lowest isomer listed (kcal/mol)
- C1CC[C@@H]2CCOCC[C@@H]2NC1: 0.0
- C1CC[C@@H]2CCOCC[C@H]2NC1: 0.7